Computed isomers (gas phase, 298.15 K):

C8H9ClO2 (±0.9 kJ/mol)

{"isomer": "O=C(O)C[C@H]1C=C[C@H](Cl)C=C1", "enthalpy_above_the_lowest_of_these_kj_per_mol": 0.6}
{"isomer": "O=C(O)C[C@H]1C=C[C@@H](Cl)C=C1", "enthalpy_above_the_lowest_of_these_kj_per_mol": 0.0}

C12H15NO2 (±1 kJ/mol)

{"isomer": "CC(=O)N[C@@H]1C=CCC[C@@H]1c1ccco1", "enthalpy_above_the_lowest_of_these_kj_per_mol": 4.6}
{"isomer": "CC(=O)N[C@@H]1C=CCC[C@H]1c1ccco1", "enthalpy_above_the_lowest_of_these_kj_per_mol": 0.0}

C5H5NO2 (±0.8 kJ/mol)

{"isomer": "C#C/C=C/C[N+](=O)[O-]", "enthalpy_above_the_lowest_of_these_kj_per_mol": 2.6}
{"isomer": "C#C/C=C\\C[N+](=O)[O-]", "enthalpy_above_the_lowest_of_these_kj_per_mol": 0.0}

C9H16FNO2S (±1 kJ/mol)

{"isomer": "CO[C@@](N)(C(C)=O)[C@H]1CC[C@@H](F)CS1", "enthalpy_above_the_lowest_of_these_kj_per_mol": 7.2}
{"isomer": "CO[C@@](N)(C(C)=O)[C@H]1CC[C@H](F)CS1", "enthalpy_above_the_lowest_of_these_kj_per_mol": 4.2}
{"isomer": "CO[C@@](N)(C(C)=O)[C@@H]1CC[C@H](F)CS1", "enthalpy_above_the_lowest_of_these_kj_per_mol": 0.0}

C12H17N (±1 kJ/mol)

{"isomer": "CCC/C(Cc1ccccc1)=N/C", "enthalpy_above_the_lowest_of_these_kj_per_mol": 3.5}
{"isomer": "CCC/C(Cc1ccccc1)=N\\C", "enthalpy_above_the_lowest_of_these_kj_per_mol": 0.0}

C6H7N3O2 (±2 kJ/mol)

{"isomer": "C=C[C@@H](C#N)N/C=C\\[N+](=O)[O-]", "enthalpy_above_the_lowest_of_these_kj_per_mol": 439.6}
{"isomer": "NCc1ccc([N+](=O)[O-])nc1", "enthalpy_above_the_lowest_of_these_kj_per_mol": 321.3}
{"isomer": "NCc1cccc([N+](=O)[O-])n1", "enthalpy_above_the_lowest_of_these_kj_per_mol": 312.2}
{"isomer": "Cc1nnc(C=O)cc1NO", "enthalpy_above_the_lowest_of_these_kj_per_mol": 295.1}
{"isomer": "COCC(=O)c1ncncn1", "enthalpy_above_the_lowest_of_these_kj_per_mol": 153.3}
{"isomer": "NCc1nnccc1C(=O)O", "enthalpy_above_the_lowest_of_these_kj_per_mol": 91.8}
{"isomer": "NC(=O)[C@@H]1CNc2ocnc21", "enthalpy_above_the_lowest_of_these_kj_per_mol": 91.3}
{"isomer": "N#CCCC(=O)/N=C/C(N)=O", "enthalpy_above_the_lowest_of_these_kj_per_mol": 47.0}
{"isomer": "CC(=O)Nc1ccnn1C=O", "enthalpy_above_the_lowest_of_these_kj_per_mol": 34.5}
{"isomer": "CC(=O)Oc1ncc(N)cn1", "enthalpy_above_the_lowest_of_these_kj_per_mol": 14.2}
{"isomer": "CC(=O)Nc1ncc(O)cn1", "enthalpy_above_the_lowest_of_these_kj_per_mol": 1.6}
{"isomer": "NCc1ncc(C(=O)O)cn1", "enthalpy_above_the_lowest_of_these_kj_per_mol": 0.0}